# Reaction enthalpies from bond strengths (computed, isolated molecules, 298.15 K, bond dissociation enthalpies in kcal/mol, machine-learned potential, ±0.6 kcal/mol)

CC(C)CC(=O)Oc1ccccc1 + ClCl (chlorine) -> CC(Cl)CC(=O)Oc1ccccc1 + CCl (chloromethane); broken C-C in CC(C)CC(=O)Oc1ccccc1 89.3, Cl-Cl in ClCl (chlorine) 57.8; formed C-Cl in CC(Cl)CC(=O)Oc1ccccc1 85.1, C-Cl in CCl (chloromethane) 83.6; ΔH 147.1 - 168.7 = -21.6 kcal/mol

CCC1CCN(S)C(=O)C1 + BrBr (bromine) -> CC(Br)C1CCN(S)C(=O)C1 + Br (hydrogen bromide); broken C-H in CCC1CCN(S)C(=O)C1 98.9, Br-Br in BrBr (bromine) 46.0; formed C-Br in CC(Br)C1CCN(S)C(=O)C1 70.8, H-Br in Br (hydrogen bromide) 87.2; ΔH 144.9 - 158.0 = -13.1 kcal/mol

COC(C)(OC)c1ccc(Cl)cc1 + ClCl (chlorine) -> Cl (hydrogen chloride) + COC(C)(OCCl)c1ccc(Cl)cc1; broken H-C in COC(C)(OC)c1ccc(Cl)cc1 97.2, Cl-Cl in ClCl (chlorine) 57.8; formed H-Cl in Cl (hydrogen chloride) 103.0, C-Cl in COC(C)(OCCl)c1ccc(Cl)cc1 81.7; ΔH 155.0 - 184.7 = -29.7 kcal/mol